Computed isomers (isolated molecules, 298.15 K)

**C16H22 (±0.3 kcal/mol)**

isomer: ΔH relative to the lowest isomer listed (kcal/mol)
- C=C[C@@H](CC)C[C@@H](C=C)Cc1ccccc1: 0.9
- C=C[C@H](CC)C[C@@H](C=C)Cc1ccccc1: 0.0

**C14H11ClN2O (±0.8 kcal/mol)**

- Clc1cc2[nH]ncc2cc1OCc1ccccc1: 1.3
- CC(=O)/C(=C/c1ccccc1Cl)c1cnccn1: 0.0

**C13H18N2OS2 (±0.8 kcal/mol)**

- C=Cc1ccc(N(C)[C@H]2CS[C@@H](NO)SC2)cc1: 47.3
- c1nc2c(nc1COCS[C@@H]1CCCS1)CCC2: 0.0

**C11H9NO2S (±0.7 kcal/mol)**

- CS(=O)(=O)C#CCc1ccc(C#N)cc1: 66.5
- CSc1cccc2ccc([N+](=O)[O-])cc12: 62.7
- C[S@@](=O)CC(=C=O)c1ccc(C#N)cc1: 48.5
- COC(=O)C(=S)Cc1ccc(C#N)cc1: 24.2
- COC(=O)c1csc(-c2ccccc2)n1: 1.7
- COC(=O)c1ccc2ccc(S)cc2n1: 0.0